## Bonds broken and formed, calculated (gas phase, 298.15 K, bond dissociation enthalpies in kJ/mol, machine-learned potential, ±1.9 kJ/mol)

CCC(O)OC + BrBr → COC(O)CCBr + Br: ΔH -46.2 kJ/mol
  broken: C-H in CCC(O)OC 423.7, Br-Br in BrBr 192.5
  formed: C-Br in COC(O)CCBr 297.7, H-Br in Br 364.7

CSC=N + OO → CSC=NO + O: ΔH -165.6 kJ/mol
  broken: N-H in CSC=N 372.8, O-O in OO 209.5
  formed: N-O in CSC=NO 251.5, H-O in O 496.4

CC(C)CC(O)CC(N)=O + O → CC(C)CC(O)C(O)C(N)=O + [H][H]: ΔH 73.6 kJ/mol
  broken: C-H in CC(C)CC(O)CC(N)=O 399.9, O-H in O 496.4
  formed: C-O in CC(C)CC(O)C(O)C(N)=O 387.3, H-H in [H][H] 435.4